Tautomers, calculated (isolated molecules, 298.15 K, ±2 kJ/mol)

tautomer A: tautomer B | ΔH (A to B) (kJ/mol) | ΔG (A to B) (kJ/mol)
O=C(NCCO)c1cccc(-c2ccccc2)c1: OCCN=C(O)c1cccc(-c2ccccc2)c1 | 51.0 | 51.7
O=C(NCCO)c1cccc(Br)c1: OCCN=C(O)c1cccc(Br)c1 | 47.4 | 48.2
O=C(NCCO)c1cccc(C(F)(F)F)c1: OCCN=C(O)c1cccc(C(F)(F)F)c1 | 46.8 | 47.8
O=C(NCCO)c1cccc(CO)c1: OCCN=C(O)c1cccc(CO)c1 | 50.3 | 51.3
O=C(NCCO)c1cccc(Cl)c1: OCCN=C(O)c1cccc(Cl)c1 | 48.1 | 49.0
O=C(NCCO)c1cccc(O)c1: O=C1C=CC=C(C(O)=NCCO)C1 | 120.2 | 117.7
O=C(NCCO)c1cccc(O)c1: OCCN=C(O)c1cccc(O)c1 | 51.7 | 52.3
O=C(NCCO)c1cccc(O)c1: O=C1C=CC=C(C(=O)NCCO)C1 | 76.5 | 73.7
O=C(NCCO)c1cccc([N+](=O)[O-])c1: O=[N+]([O-])c1cccc(C(O)=NCCO)c1 | 45.5 | 46.6
O=C(NCCc1ccccc1)c1cccc(F)c1: OC(=NCCc1ccccc1)c1cccc(F)c1 | 53.9 | 56.1
O=C(NCCl)c1cccc(-c2ccccc2)c1: OC(=NCCl)c1cccc(-c2ccccc2)c1 | 50.3 | 50.9
O=C(NCCl)c1cccc(Br)c1: OC(=NCCl)c1cccc(Br)c1 | 48.2 | 49.4
O=C(NCCl)c1cccc(C(F)(F)F)c1: OC(=NCCl)c1cccc(C(F)(F)F)c1 | 47.4 | 48.5
O=C(NCCl)c1cccc(CO)c1: OCc1cccc(C(O)=NCCl)c1 | 53.0 | 53.5